**Reaction enthalpies from bond strengths (calculated, gas phase, 298.15 K, bond dissociation enthalpies in kJ/mol, ±2 kJ/mol)**

C=CCCN=C=O + F → O=C=NCCF + C=C; broken C-C in C=CCCN=C=O 427.5, F-H in F 570.3; formed C-F in O=C=NCCF 474.2, C-H in C=C 462.1; ΔH 997.8 - 936.3 = 61.5 kJ/mol

C=CSC(C=C)C(=C)C + Cl → C=CSC(C=C)C(=C)CCl + [H][H]; broken C-H in C=CSC(C=C)C(=C)C 374.4, Cl-H in Cl 431.1; formed C-Cl in C=CSC(C=C)C(=C)CCl 301.6, H-H in [H][H] 435.4; ΔH 805.5 - 737.0 = 68.5 kJ/mol